Calculated enthalpies of isomers (isolated molecules, 298.15 K):

**C10H15N (±2 kJ/mol)**

isomer                           ΔH relative to the lowest isomer listed (kJ/mol)
C#C[C@@H]1CCC[C@@H]2CCN[C@@H]21  169
CC(C)(C)Nc1ccccc1                0

**C7H10ClNO2 (±0.9 kJ/mol)**

isomer                        ΔH relative to the lowest isomer listed (kJ/mol)
O=[N+]([O-])/C=C\C1(Cl)CCCC1  25
O=[N+]([O-])/C=C/C1(Cl)CCCC1  0

**C3H7NO3Si (±0.8 kJ/mol)**

isomer                     ΔH relative to the lowest isomer listed (kJ/mol)
O=[N+]([O-])CO/C=C\[SiH3]  7
O=[N+]([O-])CO/C=C/[SiH3]  0